# Reaction energies, computed (isolated molecules, 298.15 K, ±3 to 6 kJ/mol)

reaction: type, heat of reaction (kJ/mol), Gibbs energy of reaction (kJ/mol)
- CC(C)CC(C)(C)C(F)(F)F + ClCl → CC(C)(Cl)CC(C)(C)C(F)(F)F + Cl: chlorination of a saturated carbon, -127, -121
- CC(C)CC(C)(C)C(F)(F)F + ClCl → CC(CCl)CC(C)(C)C(F)(F)F + Cl: chlorination of a saturated carbon, -122, -119
- CC(C)CC(C)(C)C(F)(F)F + C → CC(C)(C)C(F)(F)F + CC(C)C: exchange of groups with methane, -6, -11
- CC(C)CC(C)(C)C(F)(F)F + C → CC(C)CC(C)(C)C + FC(F)F: exchange of groups with methane, 39, 31
- CC(=O)OC1CCC=C1C1CC1 + Cl → CC(=O)OC1CCCC1(Cl)C1CC1: addition of hydrogen chloride to the C=C bond, -55, -7
- CC(=O)OC1CCC=C1C1CC1 + [H][H] → CCCC1=CCCC1OC(C)=O: opening of the three-membered ring with hydrogen, -151, -119
- CC(=O)OC1CCC=C1C1CC1 + Cl → CC(=O)OC1CCC(Cl)C1C1CC1: addition of hydrogen chloride to the C=C bond, -50, -2
- CC(=O)OC1CCC=C1C1CC1 + [H][H] → CC(=O)OC1CCCC1C1CC1: hydrogenation of the C=C bond, -106, -68
- CC(=O)OC1CCC=C1C1CC1 + O → CC(=O)OC1CCCC1(O)C1CC1: addition of water to the C=C bond, -45, 8
- CC(=O)OC1CCC=C1C1CC1 + O → CC(=O)OC1CCC(O)C1C1CC1: addition of water to the C=C bond, -28, 19
- CC(=O)OC1CCC=C1C1CC1 + O → CC(=O)O + OC1CCC=C1C1CC1: hydrolysis of the C(=O)-O bond, 20, 12
- CC(=O)OC1CCC=C1C1CC1 + ClCl → CC(=O)OC1CCC=C1C1(Cl)CC1 + Cl: chlorination of a saturated carbon, -121, -119
- COc1c[nH]c2cc(C#N)ccc12 + ClCl → COc1c[nH]c2cc(C#N)cc(Cl)c12 + Cl: chlorination of the aromatic ring, -113, -110
- COc1c[nH]c2cc(C#N)ccc12 + O → COc1c[nH]c2cc(C(N)=O)ccc12: addition of water to the C≡N bond, -72, -25
- COc1c[nH]c2cc(C#N)ccc12 + C → C#N + COc1c[nH]c2cc(C)ccc12: exchange of groups with methane, 44, 40
- COc1c[nH]c2cc(C#N)ccc12 + O[N+](=O)[O-] → COc1c[nH]c2c([N+](=O)[O-])c(C#N)ccc12 + O: nitration of the aromatic ring with nitric acid, -113, -105
- COc1c[nH]c2cc(C#N)ccc12 + ClCl → N#Cc1ccc2c(OCCl)c[nH]c2c1 + Cl: chlorination of a saturated carbon, -126, -122
- COc1c[nH]c2cc(C#N)ccc12 + ClCl → COc1c[nH]c2cc(C#N)c(Cl)cc12 + Cl: chlorination of the aromatic ring, -113, -111
- COc1c[nH]c2cc(C#N)ccc12 + O[N+](=O)[O-] → COc1c[nH]c2cc(C#N)cc([N+](=O)[O-])c12 + O: nitration of the aromatic ring with nitric acid, -100, -94
- CC(=O)c1cscc1CN + O[N+](=O)[O-] → CC(=O)c1csc([N+](=O)[O-])c1CN + O: nitration of the aromatic ring with nitric acid, -100, -95
- CC(=O)c1cscc1CN + ClCl → CC(=O)c1c(CN)csc1Cl + Cl: chlorination of the aromatic ring, -96, -93
- CC(=O)c1cscc1CN + ClCl → NCc1cscc1C(=O)CCl + Cl: chlorination of a saturated carbon, -101, -97
- CC(=O)c1cscc1CN + C → CC + NCc1cscc1C=O: exchange of groups with methane, 37, 35
- CC(=O)c1cscc1CN + O → CC(O)(O)c1cscc1CN: hydration of the carbonyl group, -15, 37
- CC(=O)c1cscc1CN + CO → COC(C)(O)c1cscc1CN: addition of methanol to the carbonyl group, -32, 26
- CC(=O)c1cscc1CN + ClCl → CC(=O)c1cscc1C(N)Cl + Cl: chlorination of a saturated carbon, -138, -134
- CC(=O)c1cscc1CN + O[N+](=O)[O-] → CC(=O)c1c(CN)csc1[N+](=O)[O-] + O: nitration of the aromatic ring with nitric acid, -91, -87
- CCOC1(C(=O)Nc2cc3ncsc3nn2)CCCCCNC1C + ClCl → CCOC1(C(=O)Nc2cc3ncsc3nn2)C(Cl)CCCCNC1C + Cl: chlorination of a saturated carbon, -113, -109
- CCOC1(C(=O)Nc2cc3ncsc3nn2)CCCCCNC1C + O[N+](=O)[O-] → CCOC1(C(=O)Nc2cc3nc([N+](=O)[O-])sc3nn2)CCCCCNC1C + O: nitration of the aromatic ring with nitric acid, -92, -86
- CCOC1(C(=O)Nc2cc3ncsc3nn2)CCCCCNC1C + ClCl → CCOC1(C(=O)Nc2cc3ncsc3nn2)CCCC(Cl)CNC1C + Cl: chlorination of a saturated carbon, -124, -124
- CCOC1(C(=O)Nc2cc3ncsc3nn2)CCCCCNC1C + C → CC + COC1(C(=O)Nc2cc3ncsc3nn2)CCCCCNC1C: exchange of groups with methane, 43, 37
- CCOC1(C(=O)Nc2cc3ncsc3nn2)CCCCCNC1C + ClCl → CCOC1(C(=O)Nc2nnc3scnc3c2Cl)CCCCCNC1C + Cl: chlorination of the aromatic ring, -84, -81
- CCOC1(C(=O)Nc2cc3ncsc3nn2)CCCCCNC1C + ClCl → CCOC1(C(=O)Nc2cc3nc(Cl)sc3nn2)CCCCCNC1C + Cl: chlorination of the aromatic ring, -102, -100
- CCOC1(C(=O)Nc2cc3ncsc3nn2)CCCCCNC1C + C → CCOC1(C)CCCCCNC1C + O=CNc1cc2ncsc2nn1: exchange of groups with methane, 39, 25
- CCOC1(C(=O)Nc2cc3ncsc3nn2)CCCCCNC1C + O → CCOC1(C(=O)O)CCCCCNC1C + Nc1cc2ncsc2nn1: hydrolysis of the C(=O)-N bond, 24, 12
- CP(C)C1CCCC(C=CN2CCCCC2)C1 + C → C=CN1CCCCC1 + CC1CCCC(P(C)C)C1: exchange of groups with methane, 6, -6
- CP(C)C1CCCC(C=CN2CCCCC2)C1 + [H][H] → CP(C)C1CCCC(CCN2CCCCC2)C1: hydrogenation of the C=C bond, -77, -38
- CP(C)C1CCCC(C=CN2CCCCC2)C1 + Br → CP(C)C1CCCC(C(Br)CN2CCCCC2)C1: addition of hydrogen bromide to the C=C bond, -56, -9
- CP(C)C1CCCC(C=CN2CCCCC2)C1 + C=CC=C → CP(C)C1CCCC(C2CC=CCC2N2CCCCC2)C1: Diels-Alder reaction with 1,3-butadiene, -150, -85
- CP(C)C1CCCC(C=CN2CCCCC2)C1 + Cl → CP(C)C1CCCC(CC(Cl)N2CCCCC2)C1: addition of hydrogen chloride to the C=C bond, -68, -22
- CP(C)C1CCCC(C=CN2CCCCC2)C1 + ClCl → CP(C)C1(Cl)CCCC(C=CN2CCCCC2)C1 + Cl: chlorination of a saturated carbon, -149, -145
- FC(F)c1nn[nH]n1 + ClCl → FC(F)(Cl)c1nn[nH]n1 + Cl: chlorination of a saturated carbon, -112, -108
- CC(=O)Nc1coc(C(C)=O)n1 + C → CC(=O)Nc1coc(C)n1 + CC=O: exchange of groups with methane, 20, 11
- CC(=O)Nc1coc(C(C)=O)n1 + ClCl → CC(=O)c1nc(NC(=O)CCl)co1 + Cl: chlorination of a saturated carbon, -109, -105
- CC(=O)Nc1coc(C(C)=O)n1 + C#N → CC(=O)Nc1coc(C(C)(O)C#N)n1: addition of hydrogen cyanide to the carbonyl group, -37, 12
- CC(=O)Nc1coc(C(C)=O)n1 + O → CC(=O)O + CC(=O)c1nc(N)co1: hydrolysis of the C(=O)-N bond, 18, 11
- CC(=O)Nc1coc(C(C)=O)n1 + C → CC + CC(=O)Nc1coc(C=O)n1: exchange of groups with methane, 44, 43
- CC(=O)Nc1coc(C(C)=O)n1 + ClCl → CC(=O)Nc1nc(C(C)=O)oc1Cl + Cl: chlorination of the aromatic ring, -87, -85
- CC(=O)Nc1coc(C(C)=O)n1 + ClCl → CC(=O)Nc1coc(C(=O)CCl)n1 + Cl: chlorination of a saturated carbon, -97, -93
- CC(=O)Nc1coc(C(C)=O)n1 + CO → COC(C)(O)c1nc(NC(C)=O)co1: addition of methanol to the carbonyl group, -39, 18
- CSc1cccc(OCF)c1 + ClCl → FCOc1cccc(SCCl)c1 + Cl: chlorination of a saturated carbon, -110, -108
- CSc1cccc(OCF)c1 + ClCl → CSc1cc(Cl)cc(OCF)c1 + Cl: chlorination of the aromatic ring, -121, -119
- CSc1cccc(OCF)c1 + O[N+](=O)[O-] → CSc1cccc(OCF)c1[N+](=O)[O-] + O: nitration of the aromatic ring with nitric acid, -93, -88
- CSc1cccc(OCF)c1 + ClCl → CSc1cccc(OC(F)Cl)c1 + Cl: chlorination of a saturated carbon, -123, -120
- CSc1cccc(OCF)c1 + OO → CS(=O)c1cccc(OCF)c1 + O: oxidation of the sulfur atom with hydrogen peroxide, -211, -205
- CSc1cccc(OCF)c1 + O[N+](=O)[O-] → CSc1cc(OCF)cc([N+](=O)[O-])c1 + O: nitration of the aromatic ring with nitric acid, -125, -119
- CSc1cccc(OCF)c1 + ClCl → CSc1ccc(Cl)c(OCF)c1 + Cl: chlorination of the aromatic ring, -112, -111
- O=[N+]([O-])C1CCCC1C1CC1 + ClCl → O=[N+]([O-])C1CC(Cl)CC1C1CC1 + Cl: chlorination of a saturated carbon, -127, -124
- O=[N+]([O-])C1CCCC1C1CC1 + 3 [H][H] → NC1CCCC1C1CC1 + 2 O: reduction of the nitro group with hydrogen, -426, -414
- O=[N+]([O-])C1CCCC1C1CC1 + [H][H] → CCCC1CCCC1[N+](=O)[O-]: opening of the three-membered ring with hydrogen, -151, -118
- O=[N+]([O-])C1CCCC1C1CC1 + [H][H] → CC(C)C1CCCC1[N+](=O)[O-]: opening of the three-membered ring with hydrogen, -157, -123
- O=[N+]([O-])C1CCCC1C1CC1 + ClCl → O=[N+]([O-])C1CCC(Cl)C1C1CC1 + Cl: chlorination of a saturated carbon, -132, -129
- N#Cc1cocc1C#N + C → C#N + Cc1cocc1C#N: exchange of groups with methane, 14, 9
- N#Cc1cocc1C#N + O[N+](=O)[O-] → N#Cc1coc([N+](=O)[O-])c1C#N + O: nitration of the aromatic ring with nitric acid, -73, -69
- N#Cc1cocc1C#N + O → N#Cc1cocc1C(N)=O: addition of water to the C≡N bond, -94, -48
- N#Cc1cocc1C#N + ClCl → N#Cc1coc(Cl)c1C#N + Cl: chlorination of the aromatic ring, -103, -103